Conformers, computed (isolated molecules, atoms numbered as in the SMILES, hydrogens last, from a machine-learned potential, ±0.004 eV):

N[C@@H](C[N+](=O)[O-])c1cccs1

conformer,shape,ΔE (eV)
1,H12-N1-C2-C3 56°; N1-C2-C3-N4 -76°; C2-C3-N4-O5 -115°; N1-C2-C7-C8 149°; hydrogen bond N1-H···O6 2.21 Å,0.000
2,H12-N1-C2-C3 67°; N1-C2-C3-N4 -179°; C2-C3-N4-O5 59°; N1-C2-C7-C8 147°,0.022
3,H12-N1-C2-C3 174°; N1-C2-C3-N4 -176°; C2-C3-N4-O5 54°; N1-C2-C7-C8 143°,0.042
4,H12-N1-C2-C3 -178°; N1-C2-C3-N4 77°; C2-C3-N4-O5 -58°; N1-C2-C7-C8 -38°; hydrogen bond N1-H···O5 2.22 Å,0.042
5,H12-N1-C2-C3 71°; N1-C2-C3-N4 -177°; C2-C3-N4-O5 58°; N1-C2-C7-C8 -38°,0.068

CC#CCC(=O)CBr

conformer,shape,ΔE (eV)
1,C3-C4-C5-O6 -139°; C4-C5-C7-Br8 60°,0.000
2,C3-C4-C5-O6 141°; C4-C5-C7-Br8 -61°,0.000
3,C3-C4-C5-O6 137°; C4-C5-C7-Br8 -60°,0.001
4,C3-C4-C5-O6 -15°; C4-C5-C7-Br8 48°,0.073

NCCSCCN

conformer,shape,ΔE (eV)
1,H8-N1-C2-C3 -60°; N1-C2-C3-S4 -180°; C2-C3-S4-C5 -75°; C3-S4-C5-C6 -71°; S4-C5-C6-N7 -62°,0.000
2,H8-N1-C2-C3 62°; N1-C2-C3-S4 -70°; C2-C3-S4-C5 173°; C3-S4-C5-C6 -77°; S4-C5-C6-N7 -62°,0.001
3,H8-N1-C2-C3 69°; N1-C2-C3-S4 -61°; C2-C3-S4-C5 100°; C3-S4-C5-C6 79°; S4-C5-C6-N7 180°,0.002
4,H8-N1-C2-C3 -52°; N1-C2-C3-S4 60°; C2-C3-S4-C5 76°; C3-S4-C5-C6 -172°; S4-C5-C6-N7 67°,0.004
5,H8-N1-C2-C3 -59°; N1-C2-C3-S4 -178°; C2-C3-S4-C5 -172°; C3-S4-C5-C6 -69°; S4-C5-C6-N7 -59°,0.018

C=C[C@@H]1CCN(CO)C1

conformer,shape,ΔE (eV)
1,C1-C2-C3-C4 -124°; C5-N6-C7-O8 70°; N6-C7-O8-H20 53°,0.000
2,C1-C2-C3-C4 -124°; C5-N6-C7-O8 172°; N6-C7-O8-H20 -52°,0.001
3,C1-C2-C3-C4 -119°; C5-N6-C7-O8 -69°; N6-C7-O8-H20 -54°,0.005
4,C1-C2-C3-C4 -122°; C5-N6-C7-O8 -62°; N6-C7-O8-H20 -179°,0.046
5,C1-C2-C3-C4 -9°; C5-N6-C7-O8 -61°; N6-C7-O8-H20 -74°,0.050

CP(C)C[C@@H](F)c1cccs1

conformer,shape,ΔE (eV)
1,C1-P2-C4-C5 -170°; P2-C4-C5-F6 173°; C4-C5-C7-C8 111°,0.000
2,C1-P2-C4-C5 -172°; P2-C4-C5-F6 173°; C4-C5-C7-C8 -64°,0.045
3,C1-P2-C4-C5 -88°; P2-C4-C5-F6 61°; C4-C5-C7-C8 125°,0.045
4,C1-P2-C4-C5 -76°; P2-C4-C5-F6 176°; C4-C5-C7-C8 129°,0.066
5,C1-P2-C4-C5 -38°; P2-C4-C5-F6 169°; C4-C5-C7-C8 126°,0.085

CN(CO)N=O

conformer,shape,ΔE (eV)
1,C1-N2-C3-O4 65°; N2-C3-O4-H12 69°; C1-N2-N5-O6 5°,0.000
2,C1-N2-C3-O4 100°; N2-C3-O4-H12 70°; C1-N2-N5-O6 -172°; hydrogen bond O4-H···O6 2.27 Å,0.018
3,C1-N2-C3-O4 65°; N2-C3-O4-H12 -163°; C1-N2-N5-O6 5°,0.109